Conformers (computed, isolated molecules, atoms numbered as in the SMILES, hydrogens last, ±0.1 kcal/mol)

CC(=O)O/C=C/C=N\CC(=O)O:

conformer  shape                                                                                                                             energy above the lowest (kcal/mol)
1          C1-C2-O4-C5 -180°; C2-O4-C5-C6 -179°; C5-C6-C7-N8 -179°; C7-N8-C9-C10 178°; N8-C9-C10-O11 -179°; hydrogen bond O12-H···N8 1.91 Å  0.00
2          C1-C2-O4-C5 -179°; C2-O4-C5-C6 3°; C5-C6-C7-N8 -179°; C7-N8-C9-C10 179°; N8-C9-C10-O11 -180°; hydrogen bond O12-H···N8 1.91 Å     2.93
3          C1-C2-O4-C5 178°; C2-O4-C5-C6 176°; C5-C6-C7-N8 -178°; C7-N8-C9-C10 -86°; N8-C9-C10-O11 78°                                       3.55
4          C1-C2-O4-C5 180°; C2-O4-C5-C6 -179°; C5-C6-C7-N8 178°; C7-N8-C9-C10 94°; N8-C9-C10-O11 136°                                       3.82

CC(=O)O/C=C\C=N\CC(=O)O:

conformer  shape                                                                                                                           energy above the lowest (kcal/mol)
1          C1-C2-O4-C5 180°; C2-O4-C5-C6 179°; C5-C6-C7-N8 -179°; C7-N8-C9-C10 -139°; N8-C9-C10-O11 168°; hydrogen bond O12-H···N8 1.96 Å  0.00
2          C1-C2-O4-C5 180°; C2-O4-C5-C6 179°; C5-C6-C7-N8 -180°; C7-N8-C9-C10 -179°; N8-C9-C10-O11 180°; hydrogen bond O12-H···N8 1.92 Å  0.49
3          C1-C2-O4-C5 179°; C2-O4-C5-C6 -179°; C5-C6-C7-N8 178°; C7-N8-C9-C10 75°; N8-C9-C10-O11 -25°                                     1.88
4          C1-C2-O4-C5 -180°; C2-O4-C5-C6 -179°; C5-C6-C7-N8 180°; C7-N8-C9-C10 116°; N8-C9-C10-O11 136°                                   2.01

CC(=O)O/C=C/C=N/CCl:

conformer  shape                                                                        energy above the lowest (kcal/mol)
1          C1-C2-O4-C5 179°; C2-O4-C5-C6 179°; C5-C6-C7-N8 180°; C7-N8-C9-Cl10 113°     0.00
2          C1-C2-O4-C5 -180°; C2-O4-C5-C6 180°; C5-C6-C7-N8 -180°; C7-N8-C9-Cl10 -180°  2.27
3          C1-C2-O4-C5 180°; C2-O4-C5-C6 -180°; C5-C6-C7-N8 4°; C7-N8-C9-Cl10 113°      2.64
4          C1-C2-O4-C5 -176°; C2-O4-C5-C6 13°; C5-C6-C7-N8 -178°; C7-N8-C9-Cl10 -110°   3.71

CC(=O)O/C=C/C=N\CCl:

conformer  shape                                                                      energy above the lowest (kcal/mol)
1          C1-C2-O4-C5 180°; C2-O4-C5-C6 -179°; C5-C6-C7-N8 179°; C7-N8-C9-Cl10 74°   0.00
2          C1-C2-O4-C5 180°; C2-O4-C5-C6 180°; C5-C6-C7-N8 180°; C7-N8-C9-Cl10 -180°  1.38
3          C1-C2-O4-C5 -178°; C2-O4-C5-C6 16°; C5-C6-C7-N8 -179°; C7-N8-C9-Cl10 74°   3.12